**Enthalpies of isomers (calculated, gas phase, 298.15 K)**

**C13H14O2 (±0.2 kcal/mol)**

isomer	relative enthalpy (kcal/mol)
O=C(/C=C\C1CC1)COc1ccccc1	1.1
O=C(/C=C/C1CC1)COc1ccccc1	0.0

**C9H15N3O4 (±0.7 kcal/mol)**

isomer	relative enthalpy (kcal/mol)
CO[C@@H]1C[C@]2([N+](=O)[O-])CCN[C@]12NC(C)=O	89.9
CC(=O)N1C[C@@H](C(=O)O)C[C@@]2(N)NCO[C@@H]12	0.0

**C13H26N4O3S (±0.9 kcal/mol)**

isomer	relative enthalpy (kcal/mol)
NN[C@@H]1COCC[C@@H]2SCC[C@H]([C@H](O)[C@H]3NCCO3)N[C@H]21	67.9
CC(=O)N[C@@]1(S(N)(=O)=O)CC[C@H]2N[C@@H](C(C)(C)C)NC[C@@H]21	0.0

**C6H10O3S2 (±0.5 kcal/mol)**

isomer	relative enthalpy (kcal/mol)
C=C[C@@H](S)O/C=C/S(C)(=O)=O	25.0
CSCC(=O)C(=O)C[S@@](C)=O	8.5
CSCC(=O)/C=C(\O)[S@@](C)=O	6.0
CS(=O)(=O)CC(=O)/C=C/CS	1.9
CS(=O)(=O)C/C=C\C(=O)CS	1.5
C=CCSC(=O)CS(C)(=O)=O	0.0